# Isomers, computed (isolated molecules, 298.15 K, ±2 kJ/mol)

## C10H11ClO2Si

isomer	ΔH relative to the lowest isomer listed (kJ/mol)
O=C(C[SiH3])C(=O)Cc1ccc(Cl)cc1	0
O=C(/C=C(\O)[SiH3])Cc1ccc(Cl)cc1	13

## C8H14O4S

isomer	ΔH relative to the lowest isomer listed (kJ/mol)
CC(C)[C@@H]1COC(=O)[C@H]1S(C)(=O)=O	0
CC(C)/C=C/C(=O)OCS(C)(=O)=O	71
C=CO[C@@H](/C=C/S(C)(=O)=O)CCO	211
C#CCC(CS(C)(=O)=O)(OC)OC	283

## C10H16S2

isomer	ΔH relative to the lowest isomer listed (kJ/mol)
CC(C)(C)CSCc1cccs1	0
C1CC[C@@]23CC[C@@H]2SCS[C@H]3C1	33